Enthalpies of homolysis of CCC(=O)OC (computed, isolated molecules, 298.15 K, from a machine-learned potential, ±1.8 kJ/mol):

bond: radicals formed | enthalpy of homolysis (kJ/mol)
C-H: [CH2]CC(=O)OC + hydrogen atom ([H]) | 426
C-O: CC[C]=O + methoxy radical (C[O]) | 419
C-H: [CH2]OC(=O)CC + hydrogen atom ([H]) | 415
C-H: C[CH]C(=O)OC + hydrogen atom ([H]) | 392
C-C: ethyl radical ([CH2]C) + CO[C]=O | 392
C-O: CCC([O])=O + methyl radical ([CH3]) | 366
C-C: methyl radical ([CH3]) + [CH2]C(=O)OC | 362